Enthalpies of isomers of C10H9NO5S (calculated, isolated molecules, 298.15 K, ±3 kJ/mol)

| isomer | ΔH relative to the lowest isomer listed (kJ/mol) |
| --- | --- |
| C[S@](=O)C(=O)CC(=O)c1ccc([N+](=O)[O-])cc1 | 0.0 |
| CS(=O)(=O)CC(=C=O)c1ccc([N+](=O)[O-])cc1 | 10.0 |